## Enthalpies of homolysis, computed (isolated molecules, 298.15 K, ±0.6 kcal/mol)

### c1ccc(OCOCc2ccco2)cc1

bond: radicals formed, enthalpy of homolysis (kcal/mol)
C-O: [c]1ccccc1 + [O]COCc1ccco1, 100.5
C-O: [O]c1ccccc1 + [CH2]OCc1ccco1, 70.1
C-O: [CH2]Oc1ccccc1 + [O]Cc1ccco1, 90.5
C-O: [O]COc1ccccc1 + [CH2]c1ccco1, 69.8
C-C: [CH2]OCOc1ccccc1 + [c]1ccco1, 109.3
C-H: [c]1ccc(OCOCc2ccco2)cc1 + [H], 113.5
C-H: [c]1cccc(OCOCc2ccco2)c1 + [H], 112.4
C-H: [c]1ccccc1OCOCc1ccco1 + [H], 114.0
C-H: [CH](OCc1ccco1)Oc1ccccc1 + [H], 98.7
C-H: [CH](OCOc1ccccc1)c1ccco1 + [H], 85.1
C-H: [c]1ccoc1COCOc1ccccc1 + [H], 120.2
C-H: [c]1coc(COCOc2ccccc2)c1 + [H], 120.0
C-H: [c]1ccc(COCOc2ccccc2)o1 + [H], 119.7

### CC1CCN(C(C)C)C(=O)C1

C-C: [CH3] + CC(C)N1CC[CH]CC1=O, 88.6
C-N: CC1CC[N]C(=O)C1 + C[CH]C, 91.4
C-C: C[CH]N1CCC(C)CC1=O + [CH3], 83.6
C-H: [CH2]C1CCN(C(C)C)C(=O)C1 + [H], 102.3
C-H: C[C]1CCN(C(C)C)C(=O)C1 + [H], 97.0
C-H: CC1[CH]CN(C(C)C)C(=O)C1 + [H], 99.9
C-H: CC1C[CH]N(C(C)C)C(=O)C1 + [H], 90.5
C-H: C[C](C)N1CCC(C)CC1=O + [H], 96.1
C-H: [CH2]C(C)N1CCC(C)CC1=O + [H], 101.4
C-H: CC1[CH]C(=O)N(C(C)C)CC1 + [H], 94.1

### CSc1cnc(N(C)C)cn1

C-S: [CH3] + CN(C)c1cnc([S])cn1, 66.9
C-S: C[S] + CN(C)c1cn[c]cn1, 84.4
C-N: CSc1cn[c]cn1 + C[N]C, 96.1
C-N: C[N]c1cnc(SC)cn1 + [CH3], 70.2
C-H: [CH2]Sc1cnc(N(C)C)cn1 + [H], 94.1
C-H: CSc1[c]nc(N(C)C)cn1 + [H], 106.6
C-H: [CH2]N(C)c1cnc(SC)cn1 + [H], 90.7
C-H: CSc1cnc(N(C)C)[c]n1 + [H], 104.9

### CC(CN)[Si](C)(C)c1ncc(CO)[nH]1

C-C: [CH3] + C[Si](C)([CH]CN)c1ncc(CO)[nH]1, 84.6
C-C: C[CH][Si](C)(C)c1ncc(CO)[nH]1 + [CH2]N, 81.6
C-N: [CH2]C(C)[Si](C)(C)c1ncc(CO)[nH]1 + [NH2], 87.3
C-Si: C[CH]CN + C[Si](C)c1ncc(CO)[nH]1, 90.9
C-Si: CC(CN)[Si](C)c1ncc(CO)[nH]1 + [CH3], 91.3
C-Si: CC(CN)[Si](C)C + OCc1cn[c][nH]1, 114.1
C-C: CC(CN)[Si](C)(C)c1nc[c][nH]1 + [CH2]O, 107.7
C-O: [CH2]c1cnc([Si](C)(C)C(C)CN)[nH]1 + [OH], 80.7
C-H: [CH2]C(CN)[Si](C)(C)c1ncc(CO)[nH]1 + [H], 99.2
C-H: C[C](CN)[Si](C)(C)c1ncc(CO)[nH]1 + [H], 94.2
C-H: CC([CH]N)[Si](C)(C)c1ncc(CO)[nH]1 + [H], 91.6
N-H: CC(C[NH])[Si](C)(C)c1ncc(CO)[nH]1 + [H], 99.3
C-H: [CH2][Si](C)(c1ncc(CO)[nH]1)C(C)CN + [H], 101.4
C-H: CC(CN)[Si](C)(C)c1n[c]c(CO)[nH]1 + [H], 116.4
C-H: CC(CN)[Si](C)(C)c1ncc([CH]O)[nH]1 + [H], 87.9
O-H: CC(CN)[Si](C)(C)c1ncc(C[O])[nH]1 + [H], 106.0
N-H: CC(CN)[Si](C)(C)C1=NC=C(CO)[N]1 + [H], 100.0